**Reaction enthalpies from bond strengths (computed, isolated molecules, 298.15 K, bond dissociation enthalpies in kJ/mol, ±2 kJ/mol)**

O=C1NCC1C(F)F + Cl -> O=C1NCC1(Cl)C(F)F + [H][H]
Broken: C-H in O=C1NCC1C(F)F 428.0, Cl-H in Cl 431.1
Formed: C-Cl in O=C1NCC1(Cl)C(F)F 346.9, H-H in [H][H] 435.4
ΔH = 859.1 - 782.3 = 76.8 kJ/mol